Calculated positions (nm) and forces (kJ/mol/nm, ±9), distorted molecules. Atoms in the order of the SMILES, hydrogens last

# CC(=O)O[C@H]1CC[C@H](CC#N)C1

Energy above the relaxed shape: 114.1 kJ/mol

Positions:
C1 -0.3092 -0.1370 0.1658
C2 -0.2300 -0.0137 0.1341
O3 -0.2705 0.0830 0.1184
O4 -0.0984 -0.0415 0.1273
C5 -0.0121 0.0699 0.0946
C6 0.1298 0.0228 0.1199
C7 0.1631 -0.0664 -0.0008
C8 0.0660 -0.0226 -0.1135
C9 0.1362 0.0118 -0.2451
C10 0.2357 0.1176 -0.2269
N11 0.3133 0.2013 -0.2081
C12 -0.0140 0.0949 -0.0552
H13 -0.2949 -0.2105 0.0868
H14 -0.2735 -0.1811 0.2586
H15 -0.4142 -0.1113 0.1742
H16 -0.0426 0.1559 0.1535
H17 0.1947 0.1105 0.1211
H18 0.1397 -0.0282 0.2154
H19 0.2672 -0.0546 -0.0308
H20 0.1477 -0.1714 0.0231
H21 -0.0026 -0.1045 -0.1355
H22 0.0641 0.0454 -0.3197
H23 0.1868 -0.0758 -0.2857
H24 0.0380 0.1892 -0.0741
H25 -0.1147 0.1032 -0.0952

Forces:
C1 135 -618 134
C2 5876 -15498 2551
O3 -7237 16979 -2719
O4 1403 -694 -1
C5 -176 -231 38
C6 23 38 9
C7 -1 22 -12
C8 -31 -31 13
C9 -3 0 -24
C10 57 64 7
N11 -50 -53 -6
C12 58 23 31
H13 -33 -47 25
H14 -39 -45 -15
H15 -2 19 -3
H16 35 49 11
H17 15 -6 -5
H18 -15 2 -5
H19 1 -5 1
H20 -14 5 7
H21 13 12 9
H22 2 -8 4
H23 1 10 7
H24 2 13 -24
H25 -18 -2 -32

Bond to hydrogen, length, relaxed length, force on H away from its neighbour:
C1–H13 0.1088 0.1088 9
C1–H14 0.1088 0.1088 -7
C1–H15 0.1084 0.1084 6
C5–H16 0.1086 0.1086 35
C6–H17 0.1091 0.1091 4
C6–H18 0.1087 0.1087 -7
C7–H19 0.1090 0.1090 0
C7–H20 0.1088 0.1088 -1
C8–H21 0.1091 0.1091 -19
C9–H22 0.1091 0.1091 -7
C9–H23 0.1090 0.1090 -10
C12–H24 0.1093 0.1093 16
C12–H25 0.1087 0.1087 28

# Cl/N=C\C=C\c1ccc(Cl)cc1

Energy above the relaxed shape: 111.5 kJ/mol

Positions:
Cl1 0.3006 -0.0494 0.3834
N2 0.3730 -0.1246 0.2389
C3 0.2963 -0.1244 0.1297
C4 0.1715 -0.0600 0.1133
C5 0.1082 -0.0660 0.0001
C6 -0.0246 -0.0045 -0.0465
C7 -0.0579 -0.0172 -0.1770
C8 -0.1821 0.0352 -0.2162
C9 -0.2629 0.1080 -0.1303
Cl10 -0.4121 0.1747 -0.1689
C11 -0.2188 0.1169 0.0041
C12 -0.1009 0.0708 0.0491
H13 0.3364 -0.1740 0.0485
H14 0.1116 -0.0047 0.2022
H15 0.1567 -0.1172 -0.0879
H16 -0.0072 -0.0727 -0.2474
H17 -0.2201 0.0281 -0.3192
H18 -0.2875 0.1657 0.0806
H19 -0.0702 0.0792 0.1497

Forces:
Cl1 290 -247 -874
N2 -1218 -227 -1328
C3 915 1319 4304
C4 -2107 1689 3796
C5 -1856 -98 -4736
C6 3018 -48 3331
C7 -2820 1009 422
C8 -994 826 -1446
C9 1875 -1145 1522
Cl10 -777 278 -545
C11 -2752 1974 1325
C12 840 -1732 -2401
H13 996 -935 -1457
H14 1998 -1382 -1816
H15 -270 322 1006
H16 1358 -1034 -1076
H17 493 -211 406
H18 815 -453 -1218
H19 195 98 785

Bond to hydrogen, length, relaxed length, force on H away from its neighbour:
C3–H13 0.1033 0.1088 1982
C4–H14 0.1206 0.1081 -2964
C5–H15 0.1128 0.1086 -1047
C7–H16 0.1030 0.1083 1961
C8–H17 0.1100 0.1079 -537
C11–H18 0.1138 0.1080 -1505
C12–H19 0.1055 0.1081 813